Calculated conformers (gas phase, atoms numbered as in the SMILES, hydrogens last, ±0.1 kcal/mol):

**C1CCN[C@H]2CCCCN[C@@H]2CC1**

conformer: shape, relative energy (kcal/mol)
- 1: differs in other angles, 0.00
- 2: differs in other angles, 1.98
- 3: differs in other angles, 2.60
- 4: differs in other angles, 3.53
- 5: differs in other angles, 5.64

**C1CCN[C@H]2CCN[C@@H]2CC1**

- 1: differs in other angles, 0.00
- 2: differs in other angles, 0.37
- 3: differs in other angles, 1.05
- 4: differs in other angles, 2.42
- 5: differs in other angles, 3.40

**C1CCN[C@H]2CCNC[C@H]2CC1**

- 1: N4 on C5 axial; C11 on C10 equatorial, 0.00
- 2: N4 on C5 axial; C11 on C10 equatorial, 2.13
- 3: differs in other angles, 6.19
- 4: differs in other angles, 6.29

**C1CCN[C@H]2CCNC[C@@H]2CC1**

- 1: N4 on C5 equatorial; C11 on C10 equatorial, 0.00
- 2: N4 on C5 equatorial; C11 on C10 equatorial, 1.77
- 3: N4 on C5 equatorial; C11 on C10 equatorial, 1.77
- 4: differs in other angles, 6.56
- 5: differs in other angles, 7.34

**C1CCN[C@H]2CCNCCC[C@H]2CC1**

- 1: differs in other angles, 0.00
- 2: differs in other angles, 1.59
- 3: differs in other angles, 1.74
- 4: differs in other angles, 2.60
- 5: differs in other angles, 3.00

**C1CCN[C@H]2CCNCCC[C@@H]2CC1**

- 1: differs in other angles, 0.00
- 2: differs in other angles, 0.35
- 3: differs in other angles, 1.16
- 4: differs in other angles, 2.62
- 5: differs in other angles, 4.90